## Electron affinities of radicals, calculated (gas phase, 298.15 K, machine-learned potential, ±0.4 kcal/mol)

radical: anion, electron affinity (kcal/mol)
- CN=N[CH]C(N)=O: CN=N[CH-]C(N)=O, 50.5
- CN=NCC([NH])=O: CN=NCC([NH-])=O, 69.8